Calculated enthalpies of isomers (gas phase, 298.15 K, machine-learned potential, ±0.01 eV)

**C3H9BO4S**

{"isomer": "C[S@](=O)[C@@H](O)CB(O)O", "enthalpy_above_the_lowest_of_these_ev": 0.000}
{"isomer": "C[S@](=O)[C@H](O)CB(O)O", "enthalpy_above_the_lowest_of_these_ev": 0.014}

**C9H17O2P**

{"isomer": "C=C(COC)CO/C=C/P(C)C", "enthalpy_above_the_lowest_of_these_ev": 0.000}
{"isomer": "C=C(COC)CO/C=C\\P(C)C", "enthalpy_above_the_lowest_of_these_ev": 0.068}

**C10H17NO2**

{"isomer": "COC(=O)[C@H]1CCC=C[C@@H]1N(C)C", "enthalpy_above_the_lowest_of_these_ev": 0.000}
{"isomer": "COC(=O)[C@H]1CCC=C[C@H]1N(C)C", "enthalpy_above_the_lowest_of_these_ev": 0.071}

**C11H13NO2**

{"isomer": "CN(/C=C\\Oc1ccccc1)CC=O", "enthalpy_above_the_lowest_of_these_ev": 0.000}
{"isomer": "CN(/C=C/Oc1ccccc1)CC=O", "enthalpy_above_the_lowest_of_these_ev": 0.058}

**C9H16O4**

{"isomer": "COC(=O)[C@H](O)[C@@H](O)CC1CCC1", "enthalpy_above_the_lowest_of_these_ev": 0.000}
{"isomer": "COC(=O)[C@H](O)[C@H](O)CC1CCC1", "enthalpy_above_the_lowest_of_these_ev": 0.010}

**C10H14O4**

{"isomer": "COC(=O)[C@]12CC[C@H]1CC[C@H]2C(=O)O", "enthalpy_above_the_lowest_of_these_ev": 0.000}
{"isomer": "COC(=O)[C@]12CC[C@H]1CC[C@@H]2C(=O)O", "enthalpy_above_the_lowest_of_these_ev": 0.066}
{"isomer": "COC(=O)[C@]12CC[C@@H]1CC[C@H]2C(=O)O", "enthalpy_above_the_lowest_of_these_ev": 1.104}
{"isomer": "COC(=O)[C@]12CC[C@@H]1CC[C@@H]2C(=O)O", "enthalpy_above_the_lowest_of_these_ev": 1.108}